**Bond dissociation enthalpies (computed, isolated molecules, 298.15 K, machine-learned potential, ±2 kJ/mol)**

CSCC(=O)C=CCC#N:

bond  radicals formed            bond dissociation enthalpy (kJ/mol)
C-S   [CH3] + N#CCC=CC(=O)C[S]   315.5
C-S   C[S] + [CH2]C(=O)C=CCC#N   280.5
C-C   [CH2]SC + N#CCC=C[C]=O     323.4
C-C   CSC[C]=O + [CH]=CCC#N      409.8
C-C   [CH]=CC(=O)CSC + [CH2]C#N  393.7
C-C   [CH2]C=CC(=O)CSC + [C]#N   426.9
C-H   [CH2]SCC(=O)C=CCC#N + [H]  396.1
C-H   CS[CH]C(=O)C=CCC#N + [H]   353.6
C-H   CSCC(=O)[C]=CCC#N + [H]    463.4
C-H   CSCC(=O)C=[C]CC#N + [H]    463.0
C-H   CSCC(=O)C=C[CH]C#N + [H]   333.5

CSCC(=O)C=CCC(=O)O:

bond  radicals formed               bond dissociation enthalpy (kJ/mol)
C-S   [CH3] + O=C(O)CC=CC(=O)C[S]   314.7
C-S   C[S] + [CH2]C(=O)C=CCC(=O)O   282.0
C-C   [CH2]SC + O=[C]C=CCC(=O)O     319.7
C-C   CSC[C]=O + [CH]=CCC(=O)O      406.3
C-C   [CH]=CC(=O)CSC + [CH2]C(=O)O  405.6
C-C   [CH2]C=CC(=O)CSC + O=[C]O     309.8
C-O   CSCC(=O)C=CC[C]=O + [OH]      457.6
C-H   [CH2]SCC(=O)C=CCC(=O)O + [H]  397.4
C-H   CS[CH]C(=O)C=CCC(=O)O + [H]   357.3
C-H   CSCC(=O)[C]=CCC(=O)O + [H]    460.1
C-H   CSCC(=O)C=[C]CC(=O)O + [H]    450.3
C-H   CSCC(=O)C=C[CH]C(=O)O + [H]   334.4
O-H   CSCC(=O)C=CCC([O])=O + [H]    459.3

CSCC(=O)C=CCC(C)(C)C:

bond  radicals formed                 bond dissociation enthalpy (kJ/mol)
C-S   [CH3] + CC(C)(C)CC=CC(=O)C[S]   314.7
C-S   C[S] + [CH2]C(=O)C=CCC(C)(C)C   283.0
C-C   [CH2]SC + CC(C)(C)CC=C[C]=O     318.5
C-C   CSC[C]=O + [CH]=CCC(C)(C)C      410.3
C-C   [CH]=CC(=O)CSC + [CH2]C(C)(C)C  429.5
C-C   [CH2]C=CC(=O)CSC + C[C](C)C     291.6
C-C   CSCC(=O)C=CC[C](C)C + [CH3]     367.5
C-H   [CH2]SCC(=O)C=CCC(C)(C)C + [H]  395.3
C-H   CS[CH]C(=O)C=CCC(C)(C)C + [H]   357.4
C-H   CSCC(=O)[C]=CCC(C)(C)C + [H]    454.5
C-H   CSCC(=O)C=[C]CC(C)(C)C + [H]    447.6
C-H   CSCC(=O)C=C[CH]C(C)(C)C + [H]   350.5
C-H   [CH2]C(C)(C)CC=CC(=O)CSC + [H]  428.8

CSCC(=O)C=CCC(C)C:

bond  radicals formed              bond dissociation enthalpy (kJ/mol)
C-S   [CH3] + CC(C)CC=CC(=O)C[S]   314.9
C-S   C[S] + [CH2]C(=O)C=CCC(C)C   285.0
C-C   [CH2]SC + CC(C)CC=C[C]=O     318.0
C-C   CSC[C]=O + [CH]=CCC(C)C      409.8
C-C   [CH]=CC(=O)CSC + [CH2]C(C)C  428.4
C-C   [CH2]C=CC(=O)CSC + C[CH]C    296.3
C-C   C[CH]CC=CC(=O)CSC + [CH3]    373.7
C-H   [CH2]SCC(=O)C=CCC(C)C + [H]  395.2
C-H   CS[CH]C(=O)C=CCC(C)C + [H]   357.3
C-H   CSCC(=O)[C]=CCC(C)C + [H]    454.6
C-H   CSCC(=O)C=[C]CC(C)C + [H]    449.9
C-H   CSCC(=O)C=C[CH]C(C)C + [H]   355.3
C-H   CSCC(=O)C=CC[C](C)C + [H]    407.9
C-H   [CH2]C(C)CC=CC(=O)CSC + [H]  426.3

CSCC(=O)C=CCC1CC1:

bond  radicals formed              bond dissociation enthalpy (kJ/mol)
C-S   [CH3] + O=C(C=CCC1CC1)C[S]   314.3
C-S   C[S] + [CH2]C(=O)C=CCC1CC1   282.8
C-C   [CH2]SC + O=[C]C=CCC1CC1     317.9
C-C   CSC[C]=O + [CH]=CCC1CC1      409.9
C-C   [CH]=CC(=O)CSC + [CH2]C1CC1  415.5
C-C   [CH2]C=CC(=O)CSC + [CH]1CC1  340.1
C-H   [CH2]SCC(=O)C=CCC1CC1 + [H]  395.3
C-H   CS[CH]C(=O)C=CCC1CC1 + [H]   357.7
C-H   CSCC(=O)[C]=CCC1CC1 + [H]    456.3
C-H   CSCC(=O)C=[C]CC1CC1 + [H]    452.1
C-H   CSCC(=O)C=C[CH]C1CC1 + [H]   334.5
C-H   CSCC(=O)C=CC[C]1CC1 + [H]    445.8
C-H   CSCC(=O)C=CCC1[CH]C1 + [H]   455.7

CSCC(=O)C=CCC=O:

bond  radicals formed            bond dissociation enthalpy (kJ/mol)
C-S   [CH3] + O=CCC=CC(=O)C[S]   314.6
C-S   C[S] + [CH2]C(=O)C=CCC=O   283.3
C-C   [CH2]SC + O=[C]C=CCC=O     319.6
C-C   CSC[C]=O + [CH]=CCC=O      405.9
C-C   [CH]=CC(=O)CSC + [CH2]C=O  392.1
C-C   [CH2]C=CC(=O)CSC + [CH]=O  271.1
C-H   [CH2]SCC(=O)C=CCC=O + [H]  395.3
C-H   CS[CH]C(=O)C=CCC=O + [H]   355.4
C-H   CSCC(=O)[C]=CCC=O + [H]    458.2
C-H   CSCC(=O)C=[C]CC=O + [H]    449.9
C-H   CSCC(=O)C=C[CH]C=O + [H]   333.7
C-H   CSCC(=O)C=CC[C]=O + [H]    373.7